Conformers (computed, isolated molecules, atoms numbered as in the SMILES, hydrogens last, machine-learned potential, ±0.1 kcal/mol)

N#Cc1ccc(C(=C=O)C[C@H]2CO2)cc1

conformer,shape,relative energy (kcal/mol)
1,C5-C6-C7-C8 -11°; C6-C7-C10-C11 86°; C7-C10-C11-C12 -14°,0.00
2,C5-C6-C7-C8 -8°; C6-C7-C10-C11 77°; C7-C10-C11-C12 -160°,0.33
3,C5-C6-C7-C8 10°; C6-C7-C10-C11 -85°; C7-C10-C11-C12 -32°,0.80
4,C5-C6-C7-C8 1°; C6-C7-C10-C11 76°; C7-C10-C11-C12 101°,0.91

[SiH3]CO[SiH2]c1cccs1

conformer,shape,relative energy (kcal/mol)
1,Si1-C2-O3-Si4 177°; C2-O3-Si4-C5 -58°; O3-Si4-C5-C6 113°,0.00
2,Si1-C2-O3-Si4 -172°; C2-O3-Si4-C5 58°; O3-Si4-C5-C6 70°,0.26
3,Si1-C2-O3-Si4 103°; C2-O3-Si4-C5 -60°; O3-Si4-C5-C6 -81°,0.29
4,Si1-C2-O3-Si4 91°; C2-O3-Si4-C5 49°; O3-Si4-C5-C6 -114°,0.69
5,Si1-C2-O3-Si4 -178°; C2-O3-Si4-C5 174°; O3-Si4-C5-C6 115°,1.09

CC(=O)NN1CC[C@H](C(=O)O)C1

conformer,shape,relative energy (kcal/mol)
1,C1-C2-N4-N5 -178°; C2-N4-N5-C6 -68°; C7-C8-C9-O10 -97°; C8-C9-O11-H22 -178°,0.00
2,C1-C2-N4-N5 178°; C2-N4-N5-C6 -59°; C7-C8-C9-O10 3°; C8-C9-O11-H22 -180°,0.01
3,C1-C2-N4-N5 179°; C2-N4-N5-C6 -67°; C7-C8-C9-O10 -20°; C8-C9-O11-H22 178°,0.18
4,C1-C2-N4-N5 -177°; C2-N4-N5-C6 -63°; C7-C8-C9-O10 -114°; C8-C9-O11-H22 -179°,0.40
5,C1-C2-N4-N5 2°; C2-N4-N5-C6 -121°; C7-C8-C9-O10 -94°; C8-C9-O11-H22 -177°,0.59